## Calculated enthalpies of homolysis (isolated molecules, 298.15 K, ±0.02 eV)

### C#CN1CCC(C(=O)OC)CC1=O

bond: radicals formed; enthalpy of homolysis (eV)
C-H: [C]#CN1CCC(C(=O)OC)CC1=O + [H] (hydrogen atom); 5.357
C-N: [C]#C + COC(=O)C1CC[N]C(=O)C1; 5.274
C-O: C#CN1CCC([C]=O)CC1=O + C[O] (methoxy radical); 4.384
C-H: C#CN1C[CH]C(C(=O)OC)CC1=O + [H] (hydrogen atom); 4.363
C-H: C#CN1CCC(C(=O)O[CH2])CC1=O + [H] (hydrogen atom); 4.326
C-H: C#CN1CCC(C(=O)OC)[CH]C1=O + [H] (hydrogen atom); 4.071
C-H: C#CN1[CH]CC(C(=O)OC)CC1=O + [H] (hydrogen atom); 4.052
C-H: C#CN1CC[C](C(=O)OC)CC1=O + [H] (hydrogen atom); 3.972
C-C: C#CN1CC[CH]CC1=O + CO[C]=O; 3.963
C-O: C#CN1CCC(C([O])=O)CC1=O + [CH3] (methyl radical); 3.855

### C#CN1CCC(C(C)(C)C)CC1=O

C-H: [C]#CN1CCC(C(C)(C)C)CC1=O + [H] (hydrogen atom); 5.345
C-N: [C]#C + CC(C)(C)C1CC[N]C(=O)C1; 5.276
C-H: C#CN1CCC(C([CH2])(C)C)CC1=O + [H] (hydrogen atom); 4.411
C-H: C#CN1C[CH]C(C(C)(C)C)CC1=O + [H] (hydrogen atom); 4.294
C-H: C#CN1CC[C](C(C)(C)C)CC1=O + [H] (hydrogen atom); 4.186
C-H: C#CN1[CH]CC(C(C)(C)C)CC1=O + [H] (hydrogen atom); 4.056
C-H: C#CN1CCC(C(C)(C)C)[CH]C1=O + [H] (hydrogen atom); 4.017
C-C: C#CN1CCC([C](C)C)CC1=O + [CH3] (methyl radical); 3.736
C-C: C#CN1CC[CH]CC1=O + C[C](C)C (tert-butyl radical); 3.631

### C#CN1CCC(C(C)=O)CC1=O

C-H: [C]#CN1CCC(C(C)=O)CC1=O + [H] (hydrogen atom); 5.369
C-N: [C]#C + CC(=O)C1CC[N]C(=O)C1; 5.259
C-H: C#CN1C[CH]C(C(C)=O)CC1=O + [H] (hydrogen atom); 4.322
C-H: C#CN1CCC(C([CH2])=O)CC1=O + [H] (hydrogen atom); 4.164
C-H: C#CN1[CH]CC(C(C)=O)CC1=O + [H] (hydrogen atom); 4.043
C-H: C#CN1CCC(C(C)=O)[CH]C1=O + [H] (hydrogen atom); 4.025
C-H: C#CN1CC[C](C(C)=O)CC1=O + [H] (hydrogen atom); 3.862
C-C: C#CN1CCC([C]=O)CC1=O + [CH3] (methyl radical); 3.694
C-C: C#CN1CC[CH]CC1=O + C[C]=O (acetyl radical); 3.518

### C#CN1CCC(C(F)(F)F)CC1=O

C-F: C#CN1CCC([C](F)F)CC1=O + [F] (fluorine atom); 5.540
C-H: [C]#CN1CCC(C(F)(F)F)CC1=O + [H] (hydrogen atom); 5.404
C-N: [C]#C + O=C1CC(C(F)(F)F)CC[N]1; 5.283
C-H: C#CN1C[CH]C(C(F)(F)F)CC1=O + [H] (hydrogen atom); 4.359
C-H: C#CN1CC[C](C(F)(F)F)CC1=O + [H] (hydrogen atom); 4.333
C-C: C#CN1CC[CH]CC1=O + F[C](F)F; 4.274
C-H: C#CN1CCC(C(F)(F)F)[CH]C1=O + [H] (hydrogen atom); 4.105
C-H: C#CN1[CH]CC(C(F)(F)F)CC1=O + [H] (hydrogen atom); 4.057

### C#CN1CCC(C)CC1=O

C-H: [C]#CN1CCC(C)CC1=O + [H] (hydrogen atom); 5.346
C-N: [C]#C + CC1CC[N]C(=O)C1; 5.270
C-H: C#CN1CCC([CH2])CC1=O + [H] (hydrogen atom); 4.430
C-H: C#CN1C[CH]C(C)CC1=O + [H] (hydrogen atom); 4.337
C-H: C#CN1CC[C](C)CC1=O + [H] (hydrogen atom); 4.226
C-H: C#CN1CCC(C)[CH]C1=O + [H] (hydrogen atom); 4.052
C-H: C#CN1[CH]CC(C)CC1=O + [H] (hydrogen atom); 4.046
C-C: C#CN1CC[CH]CC1=O + [CH3] (methyl radical); 3.862

### C#CN1CCC(C2CC2)CC1=O

C-H: [C]#CN1CCC(C2CC2)CC1=O + [H] (hydrogen atom); 5.345
C-N: [C]#C + O=C1CC(C2CC2)CC[N]1; 5.270
C-H: C#CN1CCC(C2[CH]C2)CC1=O + [H] (hydrogen atom); 4.725
C-H: C#CN1CCC([C]2CC2)CC1=O + [H] (hydrogen atom); 4.632
C-H: C#CN1C[CH]C(C2CC2)CC1=O + [H] (hydrogen atom); 4.336
C-C: C#CN1CC[CH]CC1=O + [CH]1CC1; 4.255
C-H: C#CN1CC[C](C2CC2)CC1=O + [H] (hydrogen atom); 4.165
C-H: C#CN1CCC(C2CC2)[CH]C1=O + [H] (hydrogen atom); 4.050
C-H: C#CN1[CH]CC(C2CC2)CC1=O + [H] (hydrogen atom); 4.045

### C#CN1CCC(C=C)CC1=O

C-H: [C]#CN1CCC(C=C)CC1=O + [H] (hydrogen atom); 5.348
C-N: [C]#C + C=CC1CC[N]C(=O)C1; 5.267
C-H: [CH]=CC1CCN(C#C)C(=O)C1 + [H] (hydrogen atom); 4.825
C-H: C#CN1CCC([C]=C)CC1=O + [H] (hydrogen atom); 4.680
C-H: C#CN1C[CH]C(C=C)CC1=O + [H] (hydrogen atom); 4.342
C-C: C#CN1CC[CH]CC1=O + [CH]=C (vinyl radical); 4.302
C-H: C#CN1CCC(C=C)[CH]C1=O + [H] (hydrogen atom); 4.058
C-H: C#CN1[CH]CC(C=C)CC1=O + [H] (hydrogen atom); 4.057
C-H: C#CN1CC[C](C=C)CC1=O + [H] (hydrogen atom); 3.635

### C#CN1CCC(CC)CC1=O

C-H: [C]#CN1CCC(CC)CC1=O + [H] (hydrogen atom); 5.344
C-N: [C]#C + CCC1CC[N]C(=O)C1; 5.270
C-H: C#CN1CCC(C[CH2])CC1=O + [H] (hydrogen atom); 4.404
C-H: C#CN1C[CH]C(CC)CC1=O + [H] (hydrogen atom); 4.328
C-H: C#CN1CCC([CH]C)CC1=O + [H] (hydrogen atom); 4.290
C-H: C#CN1CC[C](CC)CC1=O + [H] (hydrogen atom); 4.214
C-H: C#CN1CCC(CC)[CH]C1=O + [H] (hydrogen atom); 4.045
C-H: C#CN1[CH]CC(CC)CC1=O + [H] (hydrogen atom); 4.045
C-C: C#CN1CCC([CH2])CC1=O + [CH3] (methyl radical); 3.892
C-C: C#CN1CC[CH]CC1=O + [CH2]C (ethyl radical); 3.804